Vibrations (computed, gas phase, harmonic)

CN(C)/C(Cc1ccc(Cl)cc1)=N\O, C10H13ClN2O:

Vibrational wavenumbers, cm⁻¹: 29, 41, 53, 88, 124, 136, 201, 216, 253, 282, 296, 304, 338, 362, 393, 403, 416, 427, 448, 500, 612, 644, 677, 700, 736, 762, 821, 844, 850, 915, 964, 986, 998, 1016, 1036, 1087, 1120, 1121, 1128, 1171, 1187, 1197, 1220, 1228, 1268, 1296, 1319, 1347, 1397, 1409, 1440, 1449, 1472, 1482, 1503, 1508, 1514, 1530, 1531, 1620, 1646, 1695, 2991, 2999, 3059, 3085, 3090, 3106, 3142, 3175, 3178, 3197, 3210, 3212, 3847
Zero-point energy: 5.954 eV
Entropy at 298.15 K (vibrations below 60 cm^-1 counted as 60): 497.3 J/(mol K)
Rotational constants (GHz): 1.341, 0.282, 0.279

CP(C)c1cc(CN)on1, C6H11N2OP:

Vibrational wavenumbers, cm⁻¹: 31, 49, 96, 126, 178, 189, 204, 235, 246, 294, 302, 380, 430, 455, 645, 682, 690, 734, 740, 809, 831, 868, 891, 904, 917, 930, 970, 989, 1018, 1102, 1121, 1160, 1281, 1318, 1334, 1365, 1383, 1414, 1460, 1462, 1466, 1476, 1479, 1488, 1631, 1670, 3032, 3042, 3068, 3119, 3124, 3129, 3132, 3144, 3267, 3504, 3589
Zero-point energy: 4.624 eV
Entropy at 298.15 K (vibrations below 60 cm^-1 counted as 60): 443.4 J/(mol K)
Rotational constants (GHz): 2.860, 0.570, 0.528

C=C/C=C(\C(=O)c1ccc(N)cc1)C(F)F, C12H11F2NO:

Vibrational wavenumbers, cm⁻¹: 28, 48, 49, 72, 99, 124, 148, 166, 217, 255, 278, 309, 340, 342, 356, 381, 419, 440, 490, 534, 547, 568, 597, 636, 650, 694, 716, 769, 814, 833, 846, 860, 921, 940, 955, 975, 992, 1006, 1026, 1030, 1082, 1088, 1112, 1146, 1174, 1193, 1228, 1285, 1323, 1329, 1335, 1363, 1369, 1388, 1420, 1461, 1473, 1557, 1623, 1644, 1650, 1670, 1697, 1705, 3120, 3149, 3169, 3178, 3179, 3186, 3203, 3207, 3247, 3583, 3692
Zero-point energy: 5.622 eV
Entropy at 298.15 K (vibrations below 60 cm^-1 counted as 60): 516.8 J/(mol K)
Rotational constants (GHz): 0.819, 0.314, 0.274

C=C[C@@H](Br)N=C=O, C4H4BrNO:

Vibrational wavenumbers, cm⁻¹: 33, 88, 107, 238, 304, 321, 526, 589, 593, 659, 742, 896, 960, 989, 1010, 1128, 1193, 1321, 1365, 1446, 1481, 1691, 2323, 3107, 3164, 3194, 3260
Zero-point energy: 2.029 eV
Entropy at 298.15 K (vibrations below 60 cm^-1 counted as 60): 373.1 J/(mol K)
Rotational constants (GHz): 1.848, 1.537, 0.883

O=C(Cc1ccc(Cl)cc1)O/N=C/Br, C9H7BrClNO2:

Vibrational wavenumbers, cm⁻¹: 14, 36, 61, 83, 94, 113, 155, 229, 278, 289, 301, 342, 385, 410, 416, 500, 513, 578, 633, 643, 707, 745, 790, 827, 843, 864, 898, 902, 955, 970, 984, 993, 1037, 1119, 1121, 1146, 1199, 1222, 1260, 1288, 1310, 1324, 1348, 1441, 1476, 1531, 1623, 1627, 1646, 1836, 3090, 3154, 3180, 3184, 3192, 3213, 3214
Zero-point energy: 3.926 eV
Entropy at 298.15 K (vibrations below 60 cm^-1 counted as 60): 496.3 J/(mol K)
Rotational constants (GHz): 0.517, 0.255, 0.182

O=C(Cc1ccc(Cl)cc1)O/N=C\Br, C9H7BrClNO2:

Vibrational wavenumbers, cm⁻¹: 11, 28, 38, 50, 86, 114, 165, 214, 245, 315, 343, 384, 415, 421, 485, 506, 537, 596, 642, 678, 708, 716, 772, 827, 841, 842, 870, 926, 964, 978, 982, 983, 1037, 1108, 1121, 1133, 1199, 1222, 1244, 1286, 1313, 1326, 1341, 1440, 1480, 1532, 1623, 1639, 1647, 1857, 3078, 3146, 3185, 3186, 3213, 3215, 3236
Zero-point energy: 3.936 eV
Entropy at 298.15 K (vibrations below 60 cm^-1 counted as 60): 496.2 J/(mol K)
Rotational constants (GHz): 0.644, 0.226, 0.179